# Conformers (computed, gas phase, atoms numbered as in the SMILES, hydrogens last, from a machine-learned potential, ±0.4 kJ/mol)

## CC[C@@]1(NO)CON[C@@H](C(F)F)[C@@](Cl)(C(=O)N[C@H]2CCCCN2)C1

conformer	shape	ΔE (kJ/mol)
1	C1-C2-C3-N4 86°; C2-C3-N4-O5 -49°; C3-N4-O5-H31 -115°; N8-C9-C10-F11 169°; C9-C13-C15-O16 41°; N17 on C18 equatorial	0.0
2	C1-C2-C3-N4 -69°; C2-C3-N4-O5 64°; C3-N4-O5-H31 120°; N8-C9-C10-F11 168°; C9-C13-C15-O16 43°	19.6
3	C1-C2-C3-N4 -77°; C2-C3-N4-O5 59°; C3-N4-O5-H31 123°; N8-C9-C10-F11 -73°; C9-C13-C15-O16 -116°	20.6
4	C1-C2-C3-N4 -67°; C2-C3-N4-O5 -166°; C3-N4-O5-H31 -126°; N8-C9-C10-F11 -163°; C9-C13-C15-O16 79°; N17 on C18 equatorial	23.8
5	C1-C2-C3-N4 53°; C2-C3-N4-O5 48°; C3-N4-O5-H31 136°; N8-C9-C10-F11 59°; C9-C13-C15-O16 -137°; N17 on C18 equatorial	24.5

## CC[C@@]1(NO)CON[C@@H](C(F)F)[C@](Cl)(C(=O)N[C@@H]2CCCCN2)C1

conformer	shape	ΔE (kJ/mol)
1	C1-C2-C3-N4 -54°; C2-C3-N4-O5 -65°; C3-N4-O5-H31 -83°; N8-C9-C10-F11 -72°; C9-C13-C15-O16 -56°; N17 on C18 axial; hydrogen bond O5-H···O16 1.81 Å	0.0
2	C1-C2-C3-N4 -67°; C2-C3-N4-O5 -175°; C3-N4-O5-H31 -126°; N8-C9-C10-F11 -60°; C9-C13-C15-O16 -54°; N17 on C18 equatorial	1.1
3	C1-C2-C3-N4 -61°; C2-C3-N4-O5 -54°; C3-N4-O5-H31 -126°; N8-C9-C10-F11 171°; C9-C13-C15-O16 -53°; N17 on C18 axial	8.1
4	C1-C2-C3-N4 63°; C2-C3-N4-O5 64°; C3-N4-O5-H31 -122°; N8-C9-C10-F11 -49°; C9-C13-C15-O16 -52°; N17 on C18 equatorial	8.9
5	C1-C2-C3-N4 -88°; C2-C3-N4-O5 67°; C3-N4-O5-H31 -123°; N8-C9-C10-F11 74°; C9-C13-C15-O16 -67°; N17 on C18 equatorial	17.4

## CC[C@@]1(NO)CON[C@H](C(F)F)[C@@](Cl)(C(=O)N[C@@H]2CCCCN2)C1

conformer	shape	ΔE (kJ/mol)
1	C1-C2-C3-N4 175°; C2-C3-N4-O5 -76°; C3-N4-O5-H31 126°; N8-C9-C10-F11 -44°; C9-C13-C15-O16 37°; N17 on C18 equatorial; hydrogen bond N23-H···O16 2.26 Å	0.0
2	C1-C2-C3-N4 170°; C2-C3-N4-O5 48°; C3-N4-O5-H31 131°; N8-C9-C10-F11 57°; C9-C13-C15-O16 52°; N17 on C18 equatorial	5.2
3	C1-C2-C3-N4 53°; C2-C3-N4-O5 63°; C3-N4-O5-H31 -121°; N8-C9-C10-F11 175°; C9-C13-C15-O16 51°	8.8
4	C1-C2-C3-N4 172°; C2-C3-N4-O5 -63°; C3-N4-O5-H31 -116°; N8-C9-C10-F11 172°; C9-C13-C15-O16 58°	15.2
5	C1-C2-C3-N4 62°; C2-C3-N4-O5 166°; C3-N4-O5-H31 118°; N8-C9-C10-F11 -171°; C9-C13-C15-O16 52°; N17 on C18 equatorial	17.9

## CSC/N=C/[Si](C)(C)C

conformer	shape	ΔE (kJ/mol)
1	C1-S2-C3-N4 67°; S2-C3-N4-C5 117°; N4-C5-Si6-C7 119°	0.0
2	C1-S2-C3-N4 -66°; S2-C3-N4-C5 -119°; N4-C5-Si6-C7 104°	0.3
3	C1-S2-C3-N4 66°; S2-C3-N4-C5 119°; N4-C5-Si6-C7 143°	0.5
4	C1-S2-C3-N4 -66°; S2-C3-N4-C5 -113°; N4-C5-Si6-C7 156°	1.1
5	C1-S2-C3-N4 -66°; S2-C3-N4-C5 -114°; N4-C5-Si6-C7 171°	1.4